Conformers, calculated (gas phase, atoms numbered as in the SMILES, hydrogens last, from a machine-learned potential, ±0.4 kJ/mol)

**FC(F)CC=C=Cc1ccncc1**

conformer,shape,ΔE (kJ/mol)
1,F1-C2-C4-C5 60°; C2-C4-C5-C6 -114°; C6-C7-C8-C9 -5°,0.00
2,F1-C2-C4-C5 60°; C2-C4-C5-C6 114°; C6-C7-C8-C9 176°,0.08
3,F1-C2-C4-C5 58°; C2-C4-C5-C6 123°; C6-C7-C8-C9 -179°,2.40
4,F1-C2-C4-C5 173°; C2-C4-C5-C6 0°; C6-C7-C8-C9 175°,3.05

**COc1ccnc(S(C)(=O)=O)c1**

conformer,shape,ΔE (kJ/mol)
1,C1-O2-C3-C4 -180°; N6-C7-S8-C9 -45°,0.00
2,C1-O2-C3-C4 -180°; N6-C7-S8-C9 0°,2.92
3,C1-O2-C3-C4 1°; N6-C7-S8-C9 49°,3.41
4,C1-O2-C3-C4 0°; N6-C7-S8-C9 0°,7.33